Enthalpies of homolysis of COC1CCN(N(C)C)C1 (computed, isolated molecules, 298.15 K, ±0.5 kcal/mol)

bond: radicals formed | enthalpy of homolysis (kcal/mol)
C-H: COC1[CH]CN(N(C)C)C1 + [H] | 99.2
C-H: [CH2]OC1CCN(N(C)C)C1 + [H] | 95.8
C-H: CO[C]1CCN(N(C)C)C1 + [H] | 95.1
C-H: [CH2]N(C)N1CCC(OC)C1 + [H] | 93.3
C-H: COC1C[CH]N(N(C)C)C1 + [H] | 91.3
C-H: COC1[CH]N(N(C)C)CC1 + [H] | 88.8
C-O: C[O] + CN(C)N1C[CH]CC1 | 85.0
C-O: [CH3] + CN(C)N1CCC([O])C1 | 83.0
C-N: C[N]N1CCC(OC)C1 + [CH3] | 63.0
N-N: COC1CC[N]C1 + C[N]C | 55.1